Distorted molecules: calculated positions (Å) and forces (meV/Å, ±9); atoms in the order of the SMILES, hydrogens last

CC[C@H]1C=CCC[C@@H]1C(N)=O

Energy above the relaxed shape: 8587 meV

Positions:
C1 -2.742 -1.223 -0.532
C2 -1.275 -0.915 -0.977
C3 -0.712 -0.222 0.209
C4 -0.097 -0.928 1.400
C5 0.942 -1.133 2.142
C6 2.014 -0.093 1.732
C7 1.441 1.126 0.761
C8 0.711 0.434 -0.451
C9 0.255 1.790 -1.279
N10 0.853 1.670 -2.408
O11 -0.435 2.468 -0.951
H12 -3.235 -1.785 -1.289
H13 -3.402 -0.337 -0.142
H14 -2.723 -1.931 0.306
H15 -1.510 -0.150 -1.737
H16 -0.853 -1.768 -1.121
H17 -1.286 0.756 0.635
H18 -0.948 -1.746 1.701
H19 1.071 -1.722 2.797
H20 2.472 0.423 2.702
H21 2.941 -0.576 1.219
H22 2.382 1.648 0.359
H23 0.873 1.703 1.392
H24 1.232 -0.232 -0.769
H25 0.741 2.410 -3.255
H26 1.348 0.837 -2.631

Forces:
C1 -735 -15 1383
C2 -6722 5556 3229
C3 5601 5034 462
C4 -7758 -5259 -163
C5 1750 11043 -9936
C6 2439 1350 1076
C7 3896 -4429 -1093
C8 -8612 10770 7371
C9 16646 -21322 -5594
N10 2231 2824 -7953
O11 -18721 19252 9566
H12 -831 -82 -839
H13 1519 -1373 -1155
H14 77 192 79
H15 1337 -749 -362
H16 2975 -4890 -1879
H17 898 -2459 -1320
H18 1487 1506 -335
H19 1392 -7870 8592
H20 -873 -987 -1874
H21 -1541 647 761
H22 -1409 -374 824
H23 -1573 1675 892
H24 6065 -7645 -4507
H25 236 -2284 2852
H26 227 -111 -77

CC(C)(C)CSSCc1ccc([N+](=O)[O-])cc1

Energy above the relaxed shape: 2870 meV

Positions:
C1 0.218 -2.734 0.405
C2 1.375 -1.749 0.235
C3 2.645 -2.353 0.831
C4 1.576 -1.468 -1.253
C5 0.978 -0.470 0.982
S6 2.238 0.843 0.820
S7 1.503 2.305 2.019
C8 0.487 3.313 0.877
C9 -0.591 2.511 0.223
C10 -1.693 2.036 0.635
C11 -2.686 1.311 0.375
C12 -2.480 0.854 -0.921
N13 -3.470 -0.050 -1.518
O14 -3.242 -0.478 -2.640
O15 -4.459 -0.327 -0.854
C16 -1.372 1.217 -1.666
C17 -0.428 2.055 -1.084
H18 0.444 -3.673 -0.102
H19 -0.702 -2.333 -0.022
H20 0.039 -2.952 1.459
H21 3.500 -1.688 0.710
H22 2.519 -2.550 1.896
H23 2.879 -3.296 0.336
H24 0.680 -1.020 -1.687
H25 1.782 -2.398 -1.784
H26 2.412 -0.790 -1.425
H27 0.859 -0.674 2.046
H28 0.037 -0.088 0.588
H29 0.074 4.094 1.517
H30 1.145 3.770 0.141
H31 -1.858 2.486 1.957
H32 -3.570 1.007 0.913
H33 -1.258 0.844 -2.672
H34 0.454 2.338 -1.642

Forces:
C1 13 -31 14
C2 -6 7 12
C3 14 10 -10
C4 -1 -4 -7
C5 31 -17 10
S6 7 13 -19
S7 -64 1 -9
C8 -375 -121 406
C9 5138 1081 -4718
C10 -1316 5343 14156
C11 -4346 -4481 -4215
C12 -913 -958 -888
N13 84 -101 -289
O14 -57 -57 -59
O15 18 50 73
C16 34 -54 -160
C17 1195 213 -1151
H18 -5 16 10
H19 -20 8 -12
H20 8 5 -9
H21 -7 -2 4
H22 -4 -2 2
H23 -4 2 3
H24 -5 -2 -2
H25 -3 1 -1
H26 6 4 -3
H27 -5 2 5
H28 -10 -9 -4
H29 -50 -17 16
H30 -93 -78 -60
H31 453 -1093 -3281
H32 268 317 329
H33 -8 12 49
H34 22 -62 -193

CCCCOO

Energy above the relaxed shape: 1285 meV

Positions:
C1 -1.345 0.956 -1.616
C2 -0.836 0.787 -0.275
C3 0.624 0.084 -0.333
C4 1.182 -0.209 1.117
O5 0.427 -1.054 1.907
O6 0.402 -2.245 1.303
H7 -0.607 1.640 -2.295
H8 -1.433 -0.028 -2.144
H9 -2.261 1.427 -1.614
H10 -0.777 1.651 0.298
H11 -1.422 0.073 0.250
H12 1.284 0.756 -0.792
H13 0.624 -0.826 -0.748
H14 2.205 -0.543 1.136
H15 1.170 0.779 1.684
H16 0.819 -2.775 2.057

Forces:
C1 2658 332 -3764
C2 3158 -3196 326
C3 -1650 2645 4388
C4 -103 3332 -283
O5 -1028 3752 1735
O6 963 -4989 426
H7 -1660 -1557 1508
H8 43 872 373
H9 -2122 1002 -227
H10 163 1692 910
H11 -821 -450 652
H12 1098 744 -827
H13 -393 -3101 -2303
H14 570 -285 -458
H15 -18 -1196 -505
H16 -855 404 -1951

Cc1cccc(N[N+](=O)[O-])c1

Energy above the relaxed shape: 2117 meV

Positions:
C1 0.621 0.209 2.699
C2 0.132 -0.242 1.311
C3 -0.188 -1.663 1.200
C4 -0.714 -2.015 -0.155
C5 -0.596 -1.112 -1.121
C6 -0.399 0.236 -0.856
N7 -0.515 1.123 -1.943
N8 0.610 1.803 -2.477
O9 0.480 2.226 -3.652
O10 1.453 1.918 -1.708
C11 0.121 0.682 0.326
H12 0.242 -0.444 3.610
H13 0.218 1.189 2.879
H14 1.653 0.139 2.830
H15 -0.118 -2.305 1.898
H16 -0.919 -3.080 -0.283
H17 -0.998 -1.452 -2.140
H18 -1.070 0.905 -2.807
H19 0.215 1.672 0.502

Forces:
C1 -2628 -1675 1302
C2 1124 -3763 4325
C3 -1672 7094 -8876
C4 2381 -2092 5508
C5 -2548 232 -3553
C6 1332 113 -2166
N7 -1625 672 -3121
N8 -4402 -764 -2534
O9 416 -641 1769
O10 4911 1390 2224
C11 -1908 -2366 -1030
H12 282 1017 -2065
H13 304 581 236
H14 1788 390 -202
H15 427 -4224 5094
H16 -228 471 -461
H17 897 898 1313
H18 465 -191 1655
H19 685 2856 583

O=C(CC(F)(F)F)O/N=C/Oc1ccccc1

Energy above the relaxed shape: 1920 meV

Positions:
O1 2.895 1.352 -2.752
C2 2.108 0.955 -1.949
C3 0.727 0.892 -2.314
C4 0.168 1.735 -3.335
F5 0.617 2.984 -3.430
F6 -1.174 1.795 -3.361
F7 0.552 1.070 -4.423
O8 2.592 0.351 -0.824
N9 1.570 -0.078 0.063
C10 2.132 -0.621 1.068
O11 1.427 -1.126 2.084
C12 0.031 -1.032 1.978
C13 -0.604 0.076 2.510
C14 -1.991 0.146 2.440
C15 -2.715 -0.884 1.849
C16 -2.053 -1.991 1.328
C17 -0.667 -2.071 1.390
H18 0.205 1.613 -1.216
H19 0.159 0.067 -2.022
H20 3.203 -0.720 1.190
H21 -0.020 0.863 2.963
H22 -2.504 1.004 2.851
H23 -3.792 -0.825 1.795
H24 -2.615 -2.794 0.872
H25 -0.130 -2.921 0.993

Forces:
O1 1118 756 111
C2 1717 -1193 -1425
C3 -3437 3848 7738
C4 169 -72 -2424
F5 -68 -298 419
F6 431 -110 472
F7 -222 215 -2143
O8 -377 337 63
N9 -43 -46 -20
C10 -25 12 3
O11 -17 -16 -7
C12 35 38 10
C13 -1 -8 -14
C14 -21 29 31
C15 -16 17 -4
C16 -23 -50 -26
C17 3 -28 -9
H18 1352 -1802 -2499
H19 -620 -1648 -290
H20 7 6 4
H21 5 7 3
H22 14 -23 -14
H23 3 -2 5
H24 19 25 16
H25 -5 8 0

N#Cc1ccc([C@H]2CC[C@H]2CCl)cc1

Energy above the relaxed shape: 245 meV

Positions:
N1 -3.002 1.703 -4.378
C2 -2.456 1.484 -3.378
C3 -1.733 1.171 -2.197
C4 -0.727 1.987 -1.743
C5 -0.032 1.714 -0.596
C6 -0.346 0.578 0.199
C7 0.445 0.292 1.413
C8 -0.149 -0.740 2.370
C9 0.768 -1.825 1.770
C10 1.607 -0.705 1.199
C11 2.205 -0.936 -0.165
Cl12 3.227 0.458 -0.666
C13 -1.350 -0.289 -0.282
C14 -2.089 0.010 -1.461
H15 -0.465 2.905 -2.311
H16 0.764 2.380 -0.232
H17 0.771 1.228 1.812
H18 -1.220 -0.874 2.374
H19 0.133 -0.525 3.404
H20 0.197 -2.374 0.989
H21 1.194 -2.565 2.433
H22 2.413 -0.486 1.898
H23 1.420 -1.035 -0.926
H24 2.862 -1.800 -0.198
H25 -1.597 -1.166 0.270
H26 -2.834 -0.643 -1.810

Forces:
N1 21 8 254
C2 -165 93 -769
C3 -1022 -1532 732
C4 893 1882 -768
C5 360 -603 1583
C6 -578 175 -1668
C7 128 -169 -255
C8 123 34 1215
C9 -1663 -778 -493
C10 1303 -278 -378
C11 -240 303 -336
Cl12 -96 -53 44
C13 -389 1143 -1002
C14 2215 1104 1022
H15 -288 -830 384
H16 -454 -293 -366
H17 123 544 511
H18 -282 -142 -202
H19 61 46 -142
H20 517 275 269
H21 291 22 144
H22 26 202 28
H23 271 -10 177
H24 -108 -55 126
H25 -192 -462 240
H26 -851 -626 -348